**Calculated enthalpies of homolysis of COc1nnc(F)c(C#Cc2cccnn2)n1 (gas phase, 298.15 K, ±3 kJ/mol)**

bond: radicals formed, enthalpy of homolysis (kJ/mol)
- C-O: [CH3] + [O]c1nnc(F)c(C#Cc2cccnn2)n1, 334
- C-O: C[O] + Fc1nn[c]nc1C#Cc1cccnn1, 454
- C-F: COc1nn[c]c(C#Cc2cccnn2)n1 + [F], 518
- C-C: COc1n[c]c(F)nn1 + [C]#Cc1cccnn1, 551
- C-C: [C]#Cc1nc(OC)nnc1F + [c]1cccnn1, 568
- C-H: [CH2]Oc1nnc(F)c(C#Cc2cccnn2)n1 + [H], 417
- C-H: COc1nnc(F)c(C#Cc2[c]ccnn2)n1 + [H], 470
- C-H: COc1nnc(F)c(C#Cc2c[c]cnn2)n1 + [H], 468
- C-H: COc1nnc(F)c(C#Cc2cc[c]nn2)n1 + [H], 458